Conformers of FC(F)(F)c1onnc1/C=N/c1ccoc1, computed (isolated molecules, atoms numbered as in the SMILES, hydrogens last, ±0.4 kJ/mol):

conformer: shape | ΔE (kJ/mol)
- 1: F1-C2-C5-O6 116°; N8-C9-C10-N11 -175°; C10-N11-C12-C13 -145° | 0.0
- 2: F1-C2-C5-O6 178°; N8-C9-C10-N11 3°; C10-N11-C12-C13 -146° | 3.6